Geometry and vibrations (calculated, isolated molecules, Å, at the energy minimum)

**CC(=O)[C@H](F)CCCO, C6H11FO2**

Vibrational wavenumbers, cm⁻¹: 56, 72, 145, 162, 177, 205, 258, 293, 354, 438, 459, 477, 515, 550, 671, 740, 790, 851, 930, 957, 996, 1027, 1066, 1103, 1122, 1141, 1202, 1219, 1254, 1306, 1342, 1375, 1385, 1402, 1403, 1414, 1433, 1467, 1478, 1483, 1486, 1521, 1768, 3001, 3034, 3047, 3054, 3064, 3092, 3098, 3110, 3125, 3174, 3781
Zero-point energy: 443.0 kJ/mol
Entropy at 298.15 K (vibrations below 60 cm^-1 counted as 60): 408.9 J/(mol K)
Rotational constants (GHz): 2.017, 1.372, 1.045

20
CC(=O)[C@H](F)CCCO C6H11FO2
H -2.631 0.967 0.136
C -1.609 0.692 0.401
H 1.370 1.584 -1.181
O 0.869 -1.134 -1.380
H -0.868 2.279 -0.839
C 2.333 -0.832 0.480
F 1.132 1.571 0.807
O -1.889 -1.549 -0.547
H 3.189 -0.159 0.424
C 0.793 1.034 -0.431
H 1.941 -0.752 1.493
H -0.593 -1.123 1.012
H -0.909 0.724 -1.645
H -2.307 -1.086 1.366
C 1.287 -0.405 -0.505
H -1.374 1.188 1.345
H 2.634 -1.851 0.266
C -1.566 -0.814 0.615
C -0.687 1.214 -0.697
H -1.115 -1.551 -1.120

**CC(=O)[C@H](F)CN, C4H8FNO**

Vibrational wavenumbers, cm⁻¹: 69, 120, 155, 204, 237, 268, 339, 457, 492, 530, 674, 793, 855, 904, 963, 1006, 1054, 1074, 1134, 1196, 1267, 1297, 1352, 1378, 1398, 1425, 1470, 1480, 1502, 1660, 1782, 3014, 3054, 3088, 3110, 3130, 3170, 3521, 3608
Zero-point energy: 324.4 kJ/mol
Entropy at 298.15 K (vibrations below 60 cm^-1 counted as 60): 366.5 J/(mol K)
Rotational constants (GHz): 3.336, 2.201, 1.870

15
CC(=O)[C@H](F)CN C4H8FNO
C 0.313 -0.845 0.429
H 1.016 -1.591 0.800
H 0.802 0.462 -2.781
H -1.921 0.639 0.855
H -0.416 -0.429 2.386
H 0.848 0.663 1.800
C -0.061 0.134 1.518
C 0.955 -0.123 -0.749
H -1.165 1.852 1.632
O 2.042 0.379 -0.576
F -0.837 -1.517 0.021
C 0.208 -0.071 -2.046
H -0.743 0.436 -1.882
H -0.017 -1.079 -2.390
N -1.025 1.089 0.985